Geometry (calculated, gas phase, Å, at the energy minimum)

26
C11H13NO
C 1.792 1.233 -1.071
H -0.478 1.738 -2.469
H 2.848 0.953 -1.111
C 0.983 0.276 -1.900
C 1.356 -1.063 -2.003
C -2.152 -0.445 4.670
H -1.843 0.153 -3.780
C -0.567 -1.526 -3.380
C 0.045 0.750 2.334
H 2.252 -1.405 -1.501
H -1.939 -1.506 4.551
C -0.948 -0.193 -3.282
H 0.892 -2.995 -2.811
C -0.177 0.700 -2.546
H -3.077 -0.197 4.152
H 0.610 1.432 2.966
C 1.374 1.309 0.371
C 0.588 -1.960 -2.738
H -0.217 -0.082 0.353
C 0.378 0.613 0.932
H 1.944 1.994 0.991
H -2.238 -0.198 5.725
O -1.077 0.340 4.179
N -0.920 0.063 2.823
H 1.733 2.236 -1.502
H -1.162 -2.221 -3.954
SMILES: CO/N=C/C=C/Cc1ccccc1